Computed conformers (isolated molecules, atoms numbered as in the SMILES, hydrogens last, ±0.1 kcal/mol):

C=Cc1cccc(NC(C)=O)c1C#CC(F)F:

conformer: shape | relative energy (kcal/mol)
- 1: C1-C2-C3-C4 -23°; C6-C7-N8-C9 0°; C7-N8-C9-C10 -177° | 0.00
- 2: C1-C2-C3-C4 -23°; C6-C7-N8-C9 3°; C7-N8-C9-C10 176° | 0.02
- 3: C1-C2-C3-C4 23°; C6-C7-N8-C9 0°; C7-N8-C9-C10 178° | 0.05
- 4: C1-C2-C3-C4 -148°; C6-C7-N8-C9 2°; C7-N8-C9-C10 177° | 1.33
- 5: C1-C2-C3-C4 147°; C6-C7-N8-C9 0°; C7-N8-C9-C10 177° | 1.37

C=Cc1cccc(NCCc2cc(OCC)n(C)c2)c1:

- 1: C1-C2-C3-C4 -174°; C6-C7-N8-C9 -162°; C7-N8-C9-C10 170°; N8-C9-C10-C11 -58°; C9-C10-C11-C12 -65° | 0.00
- 2: C1-C2-C3-C4 179°; C6-C7-N8-C9 153°; C7-N8-C9-C10 -61°; N8-C9-C10-C11 -54°; C9-C10-C11-C12 -72° | 0.32
- 3: C1-C2-C3-C4 -8°; C6-C7-N8-C9 -152°; C7-N8-C9-C10 62°; N8-C9-C10-C11 57°; C9-C10-C11-C12 75° | 0.47
- 4: C1-C2-C3-C4 -8°; C6-C7-N8-C9 -163°; C7-N8-C9-C10 174°; N8-C9-C10-C11 -58°; C9-C10-C11-C12 90° | 0.93
- 5: C1-C2-C3-C4 -179°; C6-C7-N8-C9 -162°; C7-N8-C9-C10 170°; N8-C9-C10-C11 -61°; C9-C10-C11-C12 150° | 1.18

C=Cc1cccc(NCc2nncc(C)c2CS(N)(=O)=O)c1:

- 1: C1-C2-C3-C4 164°; C6-C7-N8-C9 -169°; C7-N8-C9-C10 59°; N8-C9-C10-N11 -117°; C14-C16-C17-S18 84°; hydrogen bond N8-H···O20 2.24 Å | 0.00
- 2: C1-C2-C3-C4 178°; C6-C7-N8-C9 16°; C7-N8-C9-C10 -83°; N8-C9-C10-N11 119°; C14-C16-C17-S18 -80° | 0.95
- 3: C1-C2-C3-C4 -3°; C6-C7-N8-C9 -12°; C7-N8-C9-C10 176°; N8-C9-C10-N11 121°; C14-C16-C17-S18 -81°; hydrogen bond N8-H···O21 2.30 Å | 1.42
- 4: C1-C2-C3-C4 4°; C6-C7-N8-C9 20°; C7-N8-C9-C10 -174°; N8-C9-C10-N11 -108°; C14-C16-C17-S18 -90° | 1.69
- 5: C1-C2-C3-C4 -4°; C6-C7-N8-C9 14°; C7-N8-C9-C10 -78°; N8-C9-C10-N11 129°; C14-C16-C17-S18 92° | 1.80

C=Cc1cccc(NN)c1C(F)(F)OC(F)(F)F:

- 1: C1-C2-C3-C4 35°; C6-C7-N8-N9 22°; C7-N8-N9-H26 -81°; C7-C10-C11-F12 -13°; C10-C11-O14-C15 -45° | 0.00
- 2: C1-C2-C3-C4 38°; C6-C7-N8-N9 -21°; C7-N8-N9-H26 -39°; C7-C10-C11-F12 2°; C10-C11-O14-C15 -162° | 0.60
- 3: C1-C2-C3-C4 -37°; C6-C7-N8-N9 -22°; C7-N8-N9-H26 145°; C7-C10-C11-F12 21°; C10-C11-O14-C15 -164° | 0.84
- 4: C1-C2-C3-C4 -36°; C6-C7-N8-N9 -19°; C7-N8-N9-H26 -40°; C7-C10-C11-F12 -116°; C10-C11-O14-C15 -77° | 1.14
- 5: C1-C2-C3-C4 37°; C6-C7-N8-N9 -20°; C7-N8-N9-H26 -41°; C7-C10-C11-F12 -135°; C10-C11-O14-C15 -163°; hydrogen bond N8-H···O14 1.91 Å | 1.53

C=Cc1cccc(NO)c1F:

- 1: C1-C2-C3-C4 -19°; C6-C7-N8-O9 30°; C7-N8-O9-H19 -124° | 0.00
- 2: C1-C2-C3-C4 -179°; C6-C7-N8-O9 -31°; C7-N8-O9-H19 124° | 0.41
- 3: C1-C2-C3-C4 -180°; C6-C7-N8-O9 120°; C7-N8-O9-H19 110° | 2.32
- 4: C1-C2-C3-C4 -179°; C6-C7-N8-O9 -31°; C7-N8-O9-H19 -56° | 2.90

C=Cc1cccc(NS(=O)(=O)c2cc3c([nH]2)S[C@H]([Si](C)(C)C)N3)c1:

- 1: C1-C2-C3-C4 -171°; C6-C7-N8-S9 117°; C7-N8-S9-O10 60°; N8-S9-C12-C13 -85°; S17-C18-Si19-C20 177° | 0.00
- 2: C1-C2-C3-C4 -178°; C6-C7-N8-S9 79°; C7-N8-S9-O10 -68°; N8-S9-C12-C13 72°; S17-C18-Si19-C20 -59° | 0.65
- 3: C1-C2-C3-C4 -168°; C6-C7-N8-S9 106°; C7-N8-S9-O10 62°; N8-S9-C12-C13 -82°; S17-C18-Si19-C20 -60° | 3.92
- 4: C1-C2-C3-C4 -152°; C6-C7-N8-S9 82°; C7-N8-S9-O10 -61°; N8-S9-C12-C13 -81°; S17-C18-Si19-C20 -60° | 3.95
- 5: C1-C2-C3-C4 4°; C6-C7-N8-S9 -117°; C7-N8-S9-O10 -61°; N8-S9-C12-C13 -81°; S17-C18-Si19-C20 -60° | 4.77